# Acidities, calculated (isolated molecules, 298.15 K, from a machine-learned potential, ±0.6 kcal/mol)

## C=Cc1nc(S)cs1

ion formed	atom	deprotonation enthalpy (kcal/mol)
C=Cc1nc([S-])cs1	S	337.6

## CSc1c(CCc2cc[nH]c2)ccc2ocnc12

ion formed	atom	deprotonation enthalpy (kcal/mol)
CSc1c(CCc2cc[n-]c2)ccc2ocnc12	N	353.4

## NC(=O)c1cc(S)oc1Cc1ccccc1

ion formed	atom	deprotonation enthalpy (kcal/mol)
NC(=O)c1cc([S-])oc1Cc1ccccc1	S	328.7
[NH-]C(=O)c1cc(S)oc1Cc1ccccc1	N	348.4

## CC(=O)CNS(=O)(=O)c1ccccc1

ion formed	atom	deprotonation enthalpy (kcal/mol)
CC(=O)C[N-]S(=O)(=O)c1ccccc1	N	336.9
CC(=O)[CH-]NS(=O)(=O)c1ccccc1	C	343.7
[CH2-]C(=O)CNS(=O)(=O)c1ccccc1	C	347.6

## SCCCCCCc1ccccc1

ion formed	atom	deprotonation enthalpy (kcal/mol)
[S-]CCCCCCc1ccccc1	S	349.0

## CC(C)CC(O)C#N

ion formed	atom	deprotonation enthalpy (kcal/mol)
CC(C)CC([O-])C#N	O	354.4
CC(C)C[C-](O)C#N	C	373.5

## C[Si](C)(C)c1ccc(Cl)c(O)c1

ion formed	atom	deprotonation enthalpy (kcal/mol)
C[Si](C)(C)c1ccc(Cl)c([O-])c1	O	342.1

## C=CC(=O)CCC(=O)C#CC

ion formed	atom	deprotonation enthalpy (kcal/mol)
C=CC(=O)C[CH-]C(=O)C#CC	C	349.9
C=CC(=O)[CH-]CC(=O)C#CC	C	357.4

## CN(C)CNc1cccc(CO)c1

ion formed	atom	deprotonation enthalpy (kcal/mol)
CN(C)C[N-]c1cccc(CO)c1	N	358.3
CN(C)CNc1cccc(C[O-])c1	O	370.4